Conformers (computed, isolated molecules, atoms numbered as in the SMILES, hydrogens last, from a machine-learned potential, ±0.4 kJ/mol):

CSN(OC(C)=O)C(=O)O

conformer: shape | relative energy (kJ/mol)
1: C1-S2-N3-O4 94°; S2-N3-O4-C5 -95°; N3-O4-C5-C6 -174°; S2-N3-C8-O9 172°; N3-C8-O10-H17 -178° | 0.0
2: C1-S2-N3-O4 -99°; S2-N3-O4-C5 -78°; N3-O4-C5-C6 -175°; S2-N3-C8-O9 155°; N3-C8-O10-H17 -178° | 1.3
3: C1-S2-N3-O4 87°; S2-N3-O4-C5 -95°; N3-O4-C5-C6 -169°; S2-N3-C8-O9 167°; N3-C8-O10-H17 -1° | 4.5
4: C1-S2-N3-O4 -84°; S2-N3-O4-C5 -99°; N3-O4-C5-C6 179°; S2-N3-C8-O9 6°; N3-C8-O10-H17 -177° | 5.6
5: C1-S2-N3-O4 -74°; S2-N3-O4-C5 -118°; N3-O4-C5-C6 -175°; S2-N3-C8-O9 -161°; N3-C8-O10-H17 0° | 9.7

CSN(S)C(=O)O

1: C1-S2-N3-S4 -94°; S2-N3-S4-H11 -90°; S2-N3-C5-O6 -7°; N3-C5-O7-H12 179° | 0.0
2: C1-S2-N3-S4 -85°; S2-N3-S4-H11 100°; S2-N3-C5-O6 -174°; N3-C5-O7-H12 180° | 1.2
3: C1-S2-N3-S4 97°; S2-N3-S4-H11 86°; S2-N3-C5-O6 4°; N3-C5-O7-H12 -2° | 3.4

C[Si](C)(C)N(C(=O)O)C(F)F

1: C1-Si2-N5-C6 -62°; Si2-N5-C6-O7 180°; N5-C6-O8-H21 -180°; Si2-N5-C9-F10 -58° | 0.0
2: C1-Si2-N5-C6 -179°; Si2-N5-C6-O7 0°; N5-C6-O8-H21 -180°; Si2-N5-C9-F10 -58° | 0.4
3: C1-Si2-N5-C6 179°; Si2-N5-C6-O7 1°; N5-C6-O8-H21 -180°; Si2-N5-C9-F10 -121° | 11.4

C[Si](C)(C)N(C(=O)O)c1ccc(N)cc1

1: C1-Si2-N5-C6 -62°; Si2-N5-C6-O7 0°; N5-C6-O8-H25 -180°; Si2-N5-C9-C10 -86°; C11-C12-N13-H28 -156° | 0.0
2: C1-Si2-N5-C6 179°; Si2-N5-C6-O7 0°; N5-C6-O8-H25 -180°; Si2-N5-C9-C10 91°; C11-C12-N13-H28 -27° | 0.3
3: C1-Si2-N5-C6 -62°; Si2-N5-C6-O7 -180°; N5-C6-O8-H25 180°; Si2-N5-C9-C10 90°; C11-C12-N13-H28 156° | 4.8
4: C1-Si2-N5-C6 -62°; Si2-N5-C6-O7 0°; N5-C6-O8-H25 0°; Si2-N5-C9-C10 -92°; C11-C12-N13-H28 -26° | 9.9

C[Si](C)(C)N(C(=O)O)c1ccco1

1: C1-Si2-N5-C6 -64°; Si2-N5-C6-O7 4°; N5-C6-O8-H23 180°; Si2-N5-C9-C10 -93° | 0.0
2: C1-Si2-N5-C6 -64°; Si2-N5-C6-O7 -175°; N5-C6-O8-H23 -180°; Si2-N5-C9-C10 -96° | 5.7
3: C1-Si2-N5-C6 -61°; Si2-N5-C6-O7 0°; N5-C6-O8-H23 -3°; Si2-N5-C9-C10 -107° | 10.4
4: C1-Si2-N5-C6 1°; Si2-N5-C6-O7 0°; N5-C6-O8-H23 -180°; Si2-N5-C9-C10 180° | 25.9

C[Si](C)(C)N(C(=O)O)c1ccncc1

1: C1-Si2-N5-C6 -60°; Si2-N5-C6-O7 -1°; N5-C6-O8-H24 180°; Si2-N5-C9-C10 -101° | 0.0
2: C1-Si2-N5-C6 -56°; Si2-N5-C6-O7 176°; N5-C6-O8-H24 -180°; Si2-N5-C9-C10 -107° | 4.4
3: C1-Si2-N5-C6 61°; Si2-N5-C6-O7 2°; N5-C6-O8-H24 0°; Si2-N5-C9-C10 -73° | 16.6